**Electron affinities of radicals (computed, isolated molecules, 298.15 K, machine-learned potential, ±0.5 kcal/mol)**

radical: anion; electron affinity (kcal/mol)
[CH2]C(=O)NCCOC=O: [CH2-]C(=O)NCCOC=O; 42.5
CC(=O)[N]CCOC=O: CC(=O)[N-]CCOC=O; 69.9